**Computed enthalpies of homolysis (gas phase, 298.15 K, ±0.02 eV)**

O=P(O)(O)OCOc1ccccc1:

| bond | radicals formed | enthalpy of homolysis (eV) |
| --- | --- | --- |
| O-P | O=[P](O)OCOc1ccccc1 + hydroxyl radical ([OH]) | 5.377 |
| O-H | [O]P(=O)(O)OCOc1ccccc1 + hydrogen atom ([H]) | 5.045 |
| C-H | O=P(O)(O)OCOc1cc[c]cc1 + hydrogen atom ([H]) | 4.934 |
| C-H | O=P(O)(O)OCOc1[c]cccc1 + hydrogen atom ([H]) | 4.918 |
| C-H | O=P(O)(O)OCOc1c[c]ccc1 + hydrogen atom ([H]) | 4.893 |
| O-P | O=[P](O)O + [O]COc1ccccc1 | 4.834 |
| C-O | [O]COP(=O)(O)O + phenyl radical ([c]1ccccc1) | 4.344 |
| C-H | O=P(O)(O)O[CH]Oc1ccccc1 + hydrogen atom ([H]) | 4.299 |
| C-O | [O]P(=O)(O)O + [CH2]Oc1ccccc1 | 4.126 |
| C-O | [CH2]OP(=O)(O)O + phenoxy radical ([O]c1ccccc1) | 3.103 |

O=P(O)(O)OCc1ccc(C(F)(F)F)cc1:

| bond | radicals formed | enthalpy of homolysis (eV) |
| --- | --- | --- |
| O-P | O=[P](O)OCc1ccc(C(F)(F)F)cc1 + hydroxyl radical ([OH]) | 5.350 |
| C-F | O=P(O)(O)OCc1ccc([C](F)F)cc1 + fluorine atom ([F]) | 5.145 |
| O-H | [O]P(=O)(O)OCc1ccc(C(F)(F)F)cc1 + hydrogen atom ([H]) | 5.016 |
| C-H | O=P(O)(O)OCc1c[c]c(C(F)(F)F)cc1 + hydrogen atom ([H]) | 4.954 |
| C-H | O=P(O)(O)OCc1[c]cc(C(F)(F)F)cc1 + hydrogen atom ([H]) | 4.920 |
| O-P | O=[P](O)O + [O]Cc1ccc(C(F)(F)F)cc1 | 4.882 |
| C-C | O=P(O)(O)OCc1cc[c]cc1 + F[C](F)F | 4.777 |
| C-C | [CH2]OP(=O)(O)O + FC(F)(F)c1cc[c]cc1 | 4.466 |
| C-H | O=P(O)(O)O[CH]c1ccc(C(F)(F)F)cc1 + hydrogen atom ([H]) | 3.742 |
| C-O | [O]P(=O)(O)O + [CH2]c1ccc(C(F)(F)F)cc1 | 3.464 |

O=P(O)(O)OCc1ccc(Cl)cc1:

| bond | radicals formed | enthalpy of homolysis (eV) |
| --- | --- | --- |
| O-P | O=[P](O)OCc1ccc(Cl)cc1 + hydroxyl radical ([OH]) | 5.348 |
| O-H | [O]P(=O)(O)OCc1ccc(Cl)cc1 + hydrogen atom ([H]) | 4.998 |
| C-H | O=P(O)(O)OCc1c[c]c(Cl)cc1 + hydrogen atom ([H]) | 4.974 |
| C-H | O=P(O)(O)OCc1[c]cc(Cl)cc1 + hydrogen atom ([H]) | 4.911 |
| O-P | O=[P](O)O + [O]Cc1ccc(Cl)cc1 | 4.898 |
| C-C | [CH2]OP(=O)(O)O + Clc1cc[c]cc1 | 4.493 |
| C-Cl | O=P(O)(O)OCc1cc[c]cc1 + chlorine atom ([Cl]) | 4.201 |
| C-H | O=P(O)(O)O[CH]c1ccc(Cl)cc1 + hydrogen atom ([H]) | 3.758 |
| C-O | [O]P(=O)(O)O + [CH2]c1ccc(Cl)cc1 | 3.475 |

O=P(O)(O)OCc1ccccc1:

| bond | radicals formed | enthalpy of homolysis (eV) |
| --- | --- | --- |
| O-P | O=[P](O)OCc1ccccc1 + hydroxyl radical ([OH]) | 5.347 |
| O-H | [O]P(=O)(O)OCc1ccccc1 + hydrogen atom ([H]) | 5.006 |
| C-H | O=P(O)(O)OCc1[c]cccc1 + hydrogen atom ([H]) | 4.910 |
| O-P | O=[P](O)O + [O]Cc1ccccc1 | 4.901 |
| C-H | O=P(O)(O)OCc1c[c]ccc1 + hydrogen atom ([H]) | 4.896 |
| C-H | O=P(O)(O)OCc1cc[c]cc1 + hydrogen atom ([H]) | 4.893 |
| C-C | [CH2]OP(=O)(O)O + phenyl radical ([c]1ccccc1) | 4.468 |
| C-H | O=P(O)(O)O[CH]c1ccccc1 + hydrogen atom ([H]) | 3.773 |
| C-O | [O]P(=O)(O)O + benzyl radical ([CH2]c1ccccc1) | 3.495 |

O=P(O)(O)OCc1cccs1:

| bond | radicals formed | enthalpy of homolysis (eV) |
| --- | --- | --- |
| O-P | O=[P](O)OCc1cccs1 + hydroxyl radical ([OH]) | 5.368 |
| C-H | O=P(O)(O)OCc1cc[c]s1 + hydrogen atom ([H]) | 5.109 |
| C-H | O=P(O)(O)OCc1[c]ccs1 + hydrogen atom ([H]) | 5.067 |
| C-H | O=P(O)(O)OCc1c[c]cs1 + hydrogen atom ([H]) | 5.026 |
| O-H | [O]P(=O)(O)OCc1cccs1 + hydrogen atom ([H]) | 5.025 |
| O-P | O=[P](O)O + [O]Cc1cccs1 | 4.964 |
| C-C | [CH2]OP(=O)(O)O + [c]1cccs1 | 4.704 |
| C-H | O=P(O)(O)O[CH]c1cccs1 + hydrogen atom ([H]) | 3.757 |
| C-O | [O]P(=O)(O)O + [CH2]c1cccs1 | 3.393 |

O=[N+]([O-])COP(=O)(O)O:

| bond | radicals formed | enthalpy of homolysis (eV) |
| --- | --- | --- |
| O-P | O=[N+]([O-])CO[P](=O)O + hydroxyl radical ([OH]) | 5.464 |
| O-H | [O]P(=O)(O)OC[N+](=O)[O-] + hydrogen atom ([H]) | 5.138 |
| O-P | [O]C[N+](=O)[O-] + O=[P](O)O | 4.946 |
| C-H | O=[N+]([O-])[CH]OP(=O)(O)O + hydrogen atom ([H]) | 4.207 |
| C-O | [CH2][N+](=O)[O-] + [O]P(=O)(O)O | 4.057 |
| C-N | O=[N+][O-] + [CH2]OP(=O)(O)O | 2.689 |

O=[N+]([O-])c1ccc(COP(=O)(O)O)cc1:

| bond | radicals formed | enthalpy of homolysis (eV) |
| --- | --- | --- |
| O-P | O=[N+]([O-])c1ccc(CO[P](=O)O)cc1 + hydroxyl radical ([OH]) | 5.355 |
| C-H | O=[N+]([O-])c1[c]cc(COP(=O)(O)O)cc1 + hydrogen atom ([H]) | 5.010 |
| O-H | [O]P(=O)(O)OCc1ccc([N+](=O)[O-])cc1 + hydrogen atom ([H]) | 5.005 |
| C-H | O=[N+]([O-])c1c[c]c(COP(=O)(O)O)cc1 + hydrogen atom ([H]) | 4.927 |
| O-P | [O]Cc1ccc([N+](=O)[O-])cc1 + O=[P](O)O | 4.878 |
| C-C | O=[N+]([O-])c1cc[c]cc1 + [CH2]OP(=O)(O)O | 4.472 |
| C-H | O=[N+]([O-])c1ccc([CH]OP(=O)(O)O)cc1 + hydrogen atom ([H]) | 3.697 |
| C-O | [CH2]c1ccc([N+](=O)[O-])cc1 + [O]P(=O)(O)O | 3.427 |
| C-N | O=[N+][O-] + O=P(O)(O)OCc1cc[c]cc1 | 3.169 |